**Bond dissociation enthalpy by substituent (computed, gas phase, 298.15 K, from a machine-learned potential, ±0.5 kcal/mol)**

substituent: molecule | product | bond dissociation enthalpy (kcal/mol)
methyl: CCC(O)=C=O | [CH2]C + O=C=[C]O | 83.0
fluoro: O=C=C(O)CF | O=C=[C]O + [CH2]F | 86.3
trifluoromethyl: O=C=C(O)CC(F)(F)F | O=C=[C]O + [CH2]C(F)(F)F | 84.0
trifluoromethoxy: O=C=C(O)COC(F)(F)F | O=C=[C]O + [CH2]OC(F)(F)F | 84.4
4-pyridyl: O=C=C(O)Cc1ccncc1 | O=C=[C]O + [CH2]c1ccncc1 | 72.5

hydroxymethyl: NCC(=O)c1cccc(CO)c1 | NCC(=O)c1c[c]cc(CO)c1 + [H] | 112.8
phenyl: NCC(=O)c1cccc(-c2ccccc2)c1 | NCC(=O)c1c[c]cc(-c2ccccc2)c1 + [H] | 112.7
cyclopropyl: NCC(=O)c1cccc(C2CC2)c1 | NCC(=O)c1c[c]cc(C2CC2)c1 + [H] | 112.8
bromo: NCC(=O)c1cccc(Br)c1 | NCC(=O)c1c[c]cc(Br)c1 + [H] | 112.8
tert-butyl: CC(C)(C)c1cccc(C(=O)CN)c1 | CC(C)(C)c1c[c]cc(C(=O)CN)c1 + [H] | 112.6

dihydroxyboryl: CC(CCCl)OC(=O)CB(O)O | C[CH]CCCl + [O]C(=O)CB(O)O | 92.1
trifluoromethyl: CC(CCCl)OC(=O)CC(F)(F)F | C[CH]CCCl + [O]C(=O)CC(F)(F)F | 93.7
formyl: CC(CCCl)OC(=O)CC=O | C[CH]CCCl + [O]C(=O)CC=O | 93.1
methoxymethyl: COCCC(=O)OC(C)CCCl | COCCC([O])=O + C[CH]CCCl | 92.4
nitro: CC(CCCl)OC(=O)C[N+](=O)[O-] | C[CH]CCCl + [O]C(=O)C[N+](=O)[O-] | 94.9